Distorted molecules, calculated positions (Å), displacements from the relaxed shape (Å), forces (eV/Å, ±0.009) and work on the way back, half of force times distance (eV). Atoms in the order of the SMILES, hydrogens last

N#C[C@](O)(CN)C[SiH3]

18
positions, displacements, forces, work
N -0.374 -1.434 2.190 0.052 0.117 -0.037 -2.213 -11.689 24.790 1.200
C -0.288 -1.023 1.269 0.017 -0.111 -0.001 1.751 13.298 -25.159 0.711
C -0.201 -0.092 -0.044 -0.061 0.069 -0.037 1.331 -4.540 2.333 0.240
O -1.375 0.421 -0.370 -0.040 -0.092 -0.049 -1.099 2.817 0.248 0.114
C 0.188 -1.170 -1.005 0.031 0.021 0.096 -1.284 0.156 -5.904 0.302
N -1.018 -2.044 -1.229 0.009 -0.021 0.052 -0.387 -1.999 -0.481 -0.007
C 0.904 0.837 0.213 -0.064 -0.035 0.069 3.003 2.038 -1.865 0.196
Si 0.546 2.449 1.235 0.060 0.095 0.028 -6.212 -4.572 -3.560 0.453
H -1.951 -0.219 -0.764 -0.031 -0.053 -0.074 -0.203 -1.117 -0.384 -0.047
H 0.371 -0.581 -2.150 0.040 0.050 -0.131 -0.463 -1.628 3.195 0.259
H 1.020 -1.823 -0.880 -0.047 -0.081 -0.032 1.053 0.313 0.866 0.051
H -1.038 -2.498 -2.207 -0.011 -0.026 -0.023 0.286 1.042 2.308 0.042
H -1.120 -2.849 -0.503 -0.048 -0.100 0.074 0.560 1.965 -1.693 0.174
H 1.289 1.207 -0.844 0.058 -0.025 0.010 -0.882 -0.505 1.712 0.011
H 1.826 0.235 0.538 -0.029 -0.160 -0.027 -1.430 0.921 0.045 0.054
H -0.366 3.349 0.529 0.042 0.087 0.056 -0.048 0.092 -0.329 0.006
H -0.167 1.959 2.306 -0.004 0.069 -0.141 -0.922 -0.498 2.086 0.162
H 1.589 3.042 1.472 -0.136 -0.037 -0.078 7.161 3.907 1.788 0.629

Sum of the work: 4.550 eV. Energy above the relaxed shape: 4.420 eV

COC(=O)[C@H]1CC[C@@H]1N(C)C

26
positions, displacements, forces, work
C -2.220 -1.684 2.585 0.000 0.000 0.000 -0.048 -0.030 0.012 0.000
O -1.569 -0.556 1.992 0.000 0.000 0.000 -0.214 -0.260 0.146 0.000
C -0.316 -0.798 1.565 0.000 0.000 0.000 -0.320 1.360 -0.143 0.000
O 0.221 -1.873 1.672 0.000 0.000 0.000 0.121 0.492 -0.236 0.000
C 0.232 0.512 0.948 -0.076 0.106 0.012 5.954 -8.177 -0.902 0.665
C 1.780 0.710 1.297 0.000 0.000 0.000 -0.878 0.823 -0.093 0.000
C 2.023 1.093 -0.178 0.000 0.000 0.000 -0.059 -0.159 0.069 0.000
C 0.773 0.272 -0.537 0.000 0.000 0.000 -0.628 0.956 0.496 0.000
N -0.110 0.802 -1.547 0.000 0.000 0.000 0.149 0.022 -0.261 0.000
C 0.564 0.826 -2.835 0.000 0.000 0.000 -0.044 -0.007 -0.014 0.000
C -1.324 0.009 -1.626 0.000 0.000 0.000 -0.007 0.001 -0.039 0.000
H -3.201 -1.332 2.883 0.000 0.000 0.000 -0.011 -0.012 0.005 0.000
H -1.659 -2.035 3.446 0.000 0.000 0.000 -0.005 0.000 0.000 0.000
H -2.304 -2.495 1.864 0.000 0.000 0.000 -0.001 0.019 0.010 0.000
H -0.329 1.281 1.041 0.000 0.000 0.000 -3.712 5.034 0.636 0.000
H 1.953 1.465 2.058 0.000 0.000 0.000 0.230 0.054 -0.009 0.000
H 2.294 -0.212 1.563 0.000 0.000 0.000 -0.376 -0.092 0.004 0.000
H 1.829 2.151 -0.351 0.000 0.000 0.000 0.001 0.004 0.001 0.000
H 2.969 0.810 -0.632 0.000 0.000 0.000 0.009 -0.008 -0.003 0.000
H 1.048 -0.778 -0.730 0.000 0.000 0.000 -0.177 -0.014 0.315 0.000
H 0.845 -0.182 -3.177 0.000 0.000 0.000 0.002 -0.001 -0.006 0.000
H -0.094 1.271 -3.579 0.000 0.000 0.000 0.007 -0.003 -0.021 0.000
H 1.466 1.430 -2.766 0.000 0.000 0.000 0.005 0.007 -0.003 0.000
H -1.121 -1.038 -1.901 0.000 0.000 0.000 -0.005 0.001 0.007 0.000
H -1.838 0.021 -0.667 0.000 0.000 0.000 -0.008 -0.004 0.021 0.000
H -1.989 0.438 -2.375 0.000 0.000 0.000 0.014 -0.006 0.007 0.000

Sum of the work: 0.665 eV. Energy above the relaxed shape: 0.611 eV

N#CC/C=C\OCCO

18
positions, displacements, forces, work
N -1.027 2.305 -0.074 -0.041 -0.078 0.046 -0.485 -2.561 -5.002 0.005
C -1.161 1.661 -1.099 -0.024 0.048 -0.130 0.398 4.464 7.988 0.417
C -1.338 0.653 -2.025 -0.027 0.037 0.005 -1.315 -3.178 -1.895 0.046
C -0.123 -0.194 -2.112 -0.015 0.088 0.055 1.445 -0.373 -5.958 0.191
C 0.362 -0.870 -1.120 -0.102 0.000 -0.004 4.657 -1.854 -3.055 0.231
O -0.130 -0.682 0.005 -0.084 0.026 -0.117 0.023 -0.774 8.000 0.479
C 0.815 -1.058 1.162 0.004 -0.019 -0.055 -2.037 2.235 1.003 0.053
C 0.429 -0.088 2.352 -0.023 0.036 -0.011 4.453 -1.390 -1.298 0.069
O 0.855 1.225 2.090 0.040 0.013 -0.022 0.719 -0.677 1.205 0.003
H -2.164 -0.139 -1.773 0.048 -0.184 0.024 0.807 2.130 -0.244 0.180
H -1.520 1.143 -2.970 -0.023 -0.004 -0.009 -0.366 -0.336 -0.486 -0.007
H 0.358 -0.435 -3.168 0.055 0.020 -0.020 -1.233 0.761 2.310 0.049
H 1.325 -1.498 -1.190 -0.018 -0.001 0.018 -1.666 0.822 -0.209 -0.013
H 1.876 -0.935 0.996 0.025 -0.058 0.063 0.018 0.477 -1.008 0.045
H 0.684 -2.062 1.493 0.024 0.023 0.003 -0.688 -0.935 -0.243 0.019
H -0.544 -0.197 2.587 0.072 0.022 0.010 -3.544 -0.016 0.509 0.125
H 0.989 -0.538 3.238 -0.016 -0.095 -0.009 -0.361 1.024 -0.960 0.041
H 0.306 1.654 1.452 0.095 0.070 -0.007 -0.821 0.177 -0.658 0.030

Sum of the work: 1.966 eV. Energy above the relaxed shape: 1.934 eV

C=C(CN)CO/C=C\O

20
positions, displacements, forces, work
C -1.646 -1.248 0.301 0.002 -0.012 -0.023 0.654 -0.446 1.827 0.018
C -0.379 -1.053 -0.081 0.011 0.033 0.009 -0.078 -0.724 -0.238 0.013
C 0.797 -1.468 0.772 0.014 -0.009 -0.002 0.647 -0.030 -0.237 -0.005
N 1.688 -0.303 1.057 0.035 -0.004 0.027 -3.144 0.530 -2.759 0.093
C -0.069 -0.511 -1.443 0.011 0.005 0.000 0.123 0.079 -0.172 -0.001
O 0.523 0.799 -1.306 0.003 0.019 0.030 0.179 -0.952 -0.656 0.019
C -0.422 1.753 -1.084 -0.023 -0.025 -0.018 0.649 0.649 2.123 0.035
C -0.529 2.337 0.127 0.003 -0.006 -0.012 -1.078 1.080 0.654 0.009
O 0.076 2.077 1.327 -0.034 0.040 0.049 1.078 -1.999 -1.741 0.101
H -2.476 -0.982 -0.294 0.004 -0.008 0.021 -0.625 0.237 -0.698 0.010
H -1.890 -1.646 1.317 -0.013 -0.022 0.009 0.329 0.345 -0.997 0.010
H 1.377 -2.302 0.264 0.049 -0.021 -0.030 -0.699 0.796 0.469 0.033
H 0.424 -1.836 1.725 0.006 -0.014 -0.009 0.042 -0.093 0.012 -0.001
H 2.350 -0.533 1.690 -0.028 0.018 0.000 2.588 -0.890 2.340 0.044
H 2.114 -0.014 0.186 0.006 -0.007 0.012 0.161 0.079 0.164 -0.001
H 0.678 -1.122 -1.974 0.022 0.010 -0.010 -0.210 0.155 0.249 0.003
H -0.984 -0.469 -2.061 0.001 -0.009 -0.009 0.352 0.114 0.210 0.001
H -0.978 2.115 -1.903 0.017 -0.005 -0.001 -0.573 0.267 -0.845 0.005
H -1.248 3.180 0.247 -0.022 0.017 -0.002 0.602 -0.750 -0.306 0.013
H 0.669 1.229 1.188 0.007 0.000 0.010 -0.996 1.556 0.602 0.000

Sum of the work: 0.399 eV. Energy above the relaxed shape: 0.395 eV

CC(C)(C)CC(=O)C(=O)O

22
positions, displacements, forces, work
C 1.061 1.410 -0.264 -0.096 -0.067 -0.001 7.605 0.298 0.703 0.375
C 0.624 0.053 -0.436 -0.089 0.023 0.018 4.235 -2.130 -1.267 0.224
C 1.905 -0.881 -1.026 0.016 -0.081 -0.063 -1.067 3.016 4.849 0.283
C -0.408 0.081 -1.469 0.020 0.115 -0.001 -1.078 -7.800 2.977 0.461
C 0.279 -0.503 0.885 0.001 0.078 -0.017 1.485 -4.033 1.957 0.173
C -0.906 0.127 1.421 0.061 0.083 -0.019 -1.538 -6.780 -1.790 0.311
O -1.033 1.096 2.018 -0.024 0.012 -0.049 -0.408 5.293 2.732 0.030
C -2.218 -0.786 1.192 0.092 -0.123 0.022 -1.302 1.169 -2.021 0.154
O -2.297 -1.777 0.480 0.100 -0.059 -0.129 0.226 1.456 1.969 0.159
O -3.311 -0.032 1.569 0.040 -0.057 -0.063 0.991 -0.963 -0.053 -0.049
H 0.357 1.958 0.142 0.004 -0.139 0.009 -3.426 3.045 1.889 0.210
H 2.026 1.450 0.548 0.027 -0.088 0.122 -2.487 -0.002 -2.056 0.159
H 1.462 1.891 -1.166 -0.007 -0.006 0.053 -0.307 -0.193 0.078 -0.004
H 2.821 -0.820 -0.389 0.110 -0.028 -0.143 -0.913 0.171 -0.033 0.050
H 2.154 -0.440 -1.884 -0.103 -0.047 0.021 0.856 1.189 -3.771 0.112
H 1.619 -1.852 -1.052 0.027 -0.017 0.081 -0.966 -2.881 -0.581 0.012
H -0.085 0.197 -2.372 -0.010 -0.109 0.069 2.277 1.377 -5.192 0.266
H -0.822 -1.054 -1.541 -0.009 -0.006 0.030 0.647 2.232 0.116 0.008
H -1.241 0.578 -1.298 0.018 -0.037 -0.118 -3.645 2.861 1.026 0.146
H 1.068 -0.426 1.746 -0.004 -0.003 0.114 -0.852 0.250 -1.997 0.113
H 0.127 -1.700 0.754 0.023 -0.051 -0.019 -0.125 2.873 0.441 0.079
H -2.931 0.794 1.934 0.051 -0.026 -0.120 -0.210 -0.448 0.024 0.001

Sum of the work: 3.274 eV. Energy above the relaxed shape: 3.370 eV